Calculated electron affinities of radicals (isolated molecules, 298.15 K, machine-learned potential, ±0.5 kcal/mol)

radical: anion, electron affinity (kcal/mol)
OC1CC1C=C[S]: OC1CC1C=C[S-], 56.7
[O]C=CC1CC1c1ccc(F)cc1: [O-]C=CC1CC1c1ccc(F)cc1, 47.4